Conformers of CC(C)[C@@H](CO)CN(C)C (computed, gas phase, atoms numbered as in the SMILES, hydrogens last, from a machine-learned potential, ±0.1 kcal/mol)

| conformer | shape | energy above the lowest (kcal/mol) |
| --- | --- | --- |
| 1 | C1-C2-C4-C5 -69°; C2-C4-C5-O6 -166°; C4-C5-O6-H21 -48°; C2-C4-C7-N8 173°; C4-C7-N8-C9 -73°; hydrogen bond O6-H···N8 1.96 Å | 0.00 |
| 2 | C1-C2-C4-C5 69°; C2-C4-C5-O6 -166°; C4-C5-O6-H21 -50°; C2-C4-C7-N8 174°; C4-C7-N8-C9 -74°; hydrogen bond O6-H···N8 1.96 Å | 0.00 |
| 3 | C1-C2-C4-C5 42°; C2-C4-C5-O6 -176°; C4-C5-O6-H21 -41°; C2-C4-C7-N8 173°; C4-C7-N8-C9 -73°; hydrogen bond O6-H···N8 1.89 Å | 0.38 |
| 4 | C1-C2-C4-C5 -177°; C2-C4-C5-O6 170°; C4-C5-O6-H21 -67°; C2-C4-C7-N8 -90°; C4-C7-N8-C9 -167°; hydrogen bond O6-H···N8 2.09 Å | 3.49 |